Calculated conformers of C=C[C@H](O)OC/C=C/C=O (isolated molecules, atoms numbered as in the SMILES, hydrogens last, machine-learned potential, ±0.1 kcal/mol):

| conformer | shape | energy above the lowest (kcal/mol) |
| --- | --- | --- |
| 1 | C1-C2-C3-O4 -17°; C2-C3-O4-H15 -52°; C2-C3-O5-C6 -170°; C3-O5-C6-C7 -179°; O5-C6-C7-C8 2° | 0.00 |
| 2 | C1-C2-C3-O4 -17°; C2-C3-O4-H15 -52°; C2-C3-O5-C6 -170°; C3-O5-C6-C7 75°; O5-C6-C7-C8 -127° | 0.79 |
| 3 | C1-C2-C3-O4 127°; C2-C3-O4-H15 -51°; C2-C3-O5-C6 -169°; C3-O5-C6-C7 -175°; O5-C6-C7-C8 -131° | 1.02 |
| 4 | C1-C2-C3-O4 -109°; C2-C3-O4-H15 -52°; C2-C3-O5-C6 -172°; C3-O5-C6-C7 176°; O5-C6-C7-C8 133° | 1.78 |